Computed deprotonation enthalpies (gas phase, 298.15 K, from a machine-learned potential, ±0.4 kcal/mol):

CSC=NCCC#N

| ion formed | atom | deprotonation enthalpy (kcal/mol) |
| --- | --- | --- |
| CSC=NC[CH-]C#N | C | 369.3 |

CSC=NCS

| ion formed | atom | deprotonation enthalpy (kcal/mol) |
| --- | --- | --- |
| CSC=NC[S-] | S | 346.4 |